**Bond lengths and angles of COC(=O)[C@H]1CC[C@H](C(=O)c2cc(CN)oc2C)C1, calculated (isolated molecules, atoms numbered as in the SMILES, hydrogens last)**

bond: length (Å)
C1-O2: 1.432
O2-C3: 1.344
C3=O4: 1.206
C3-C5: 1.504
C5-C6: 1.561
C6-C7: 1.532
C7-C8: 1.537
C8-C9: 1.512
C9=O10: 1.220
C9-C11: 1.470
C11:C12: 1.442
C12:C13: 1.352
C13-C14: 1.488
C14-N15: 1.462
C13:O16: 1.373
O16:C17: 1.355
C17-C18: 1.481
C8-C19: 1.523
C19-C5: 1.536
C17:C11: 1.369

angle: value (degrees)
C1-O2-C3: 114.4
O2-C3-O4: 123.1
O2-C3-C5: 111.5
O4-C3-C5: 125.3
C3-C5-C6: 108.5
C3-C5-C19: 111.7
C6-C5-C19: 105.6
C5-C6-C7: 105.5
C6-C7-C8: 103.7
C7-C8-C9: 111.3
C7-C8-C19: 102.4
C9-C8-C19: 114.4
C8-C9-O10: 121.4
C8-C9-C11: 116.8